## Bonds broken and formed (calculated, gas phase, 298.15 K, bond dissociation enthalpies in kJ/mol, machine-learned potential, ±2 kJ/mol)

C=Cc1cnccc1C + N (ammonia) → C=CN + Cc1ccncc1: ΔH 31.6 kJ/mol
  broken: C-C in C=Cc1cnccc1C 483.2, N-H in N (ammonia) 448.6
  formed: C-N in C=CN 427.3, C-H in Cc1ccncc1 472.9

CCc1ccncc1O + BrBr (bromine) → CC(Br)c1ccncc1O + Br (hydrogen bromide): ΔH -49.8 kJ/mol
  broken: C-H in CCc1ccncc1O 367.2, Br-Br in BrBr (bromine) 192.5
  formed: C-Br in CC(Br)c1ccncc1O 244.8, H-Br in Br (hydrogen bromide) 364.7

COc1ccncc1F + CCl (chloromethane) → CCOc1ccncc1F + Cl (hydrogen chloride): ΔH -45.4 kJ/mol
  broken: C-H in COc1ccncc1F 413.4, C-Cl in CCl (chloromethane) 349.7
  formed: C-C in CCOc1ccncc1F 377.4, H-Cl in Cl (hydrogen chloride) 431.1

COc1cnccc1C + CCl (chloromethane) → COC (dimethyl ether) + Cc1ccncc1Cl: ΔH 19.1 kJ/mol
  broken: O-C in COc1cnccc1C 426.2, C-Cl in CCl (chloromethane) 349.7
  formed: O-C in COC (dimethyl ether) 349.5, C-Cl in Cc1ccncc1Cl 407.3